Conformers of CN(CO)c1cccc(Cl)c1, calculated (isolated molecules, atoms numbered as in the SMILES, hydrogens last, ±0.1 kcal/mol)

| conformer | shape | relative energy (kcal/mol) |
| --- | --- | --- |
| 1 | C1-N2-C3-O4 124°; N2-C3-O4-H17 -49°; C1-N2-C5-C6 177° | 0.00 |
| 2 | C1-N2-C3-O4 -79°; N2-C3-O4-H17 -178°; C1-N2-C5-C6 -23° | 1.37 |
| 3 | C1-N2-C3-O4 79°; N2-C3-O4-H17 -176°; C1-N2-C5-C6 -158° | 1.38 |
| 4 | C1-N2-C3-O4 64°; N2-C3-O4-H17 57°; C1-N2-C5-C6 -61° | 1.92 |